Enthalpies of isomers of C16H20N2O, calculated (gas phase, 298.15 K, ±0.3 kcal/mol)

| isomer | enthalpy above the lowest of these (kcal/mol) |
| --- | --- |
| C(=N/[C@H]1C[C@H]2CC[C@H]3CC[C@]32CO1)/c1ccccn1 | 0.7 |
| C(=N/[C@H]1C[C@@H]2CC[C@@H]3CC[C@@]32CO1)/c1ccccn1 | 0.0 |
| C(=N/[C@H]1C[C@@H]2CC[C@H]3CC[C@]32CO1)/c1ccccn1 | 0.5 |